Calculated acidities (isolated molecules, 298.15 K, ±1.9 kJ/mol)

CCC(C)C[N+](=O)[O-]

| ion formed | atom | deprotonation enthalpy (kJ/mol) |
| --- | --- | --- |
| CCC(C)[CH-][N+](=O)[O-] | C | 1487 |

CCCC(C)C(=O)OC

| ion formed | atom | deprotonation enthalpy (kJ/mol) |
| --- | --- | --- |
| CCC[C-](C)C(=O)OC | C | 1557 |

CCCC(C)C(N)=O

| ion formed | atom | deprotonation enthalpy (kJ/mol) |
| --- | --- | --- |
| CCCC(C)C([NH-])=O | N | 1503 |
| CCC[C-](C)C(N)=O | C | 1574 |

CCCC(C)C=O

| ion formed | atom | deprotonation enthalpy (kJ/mol) |
| --- | --- | --- |
| CCC[C-](C)C=O | C | 1521 |

CCCC(C)CO

| ion formed | atom | deprotonation enthalpy (kJ/mol) |
| --- | --- | --- |
| CCCC(C)C[O-] | O | 1566 |